Calculated bond dissociation enthalpy by substituent (isolated molecules, 298.15 K, ±2 kJ/mol):

substituent: molecule; product; bond dissociation enthalpy (kJ/mol)
- methoxy: COCC(=O)OC(C)CCc1ccccc1; [CH2]OC + CC(CCc1ccccc1)O[C]=O; 365.0
- dimethylphosphino: CC(CCc1ccccc1)OC(=O)CP(C)C; CC(CCc1ccccc1)O[C]=O + [CH2]P(C)C; 374.6
- bromo: CC(CCc1ccccc1)OC(=O)CBr; CC(CCc1ccccc1)O[C]=O + [CH2]Br; 374.8
- ethyl: CCCC(=O)OC(C)CCc1ccccc1; [CH2]CC + CC(CCc1ccccc1)O[C]=O; 388.1
- H: CC(=O)OC(C)CCc1ccccc1; [CH3] + CC(CCc1ccccc1)O[C]=O; 390.6
- difluoromethyl: CC(CCc1ccccc1)OC(=O)CC(F)F; CC(CCc1ccccc1)O[C]=O + [CH2]C(F)F; 391.9
- 2-oxopropyl: CC(=O)CCC(=O)OC(C)CCc1ccccc1; [CH2]CC(C)=O + CC(CCc1ccccc1)O[C]=O; 396.3
- 2-hydroxyethyl: CC(CCc1ccccc1)OC(=O)CCCO; CC(CCc1ccccc1)O[C]=O + [CH2]CCO; 399.4

- mercapto: CN1CCN(S)CC1; CN1[CH]CN(S)CC1 + [H]; 380.8
- bromo: CN1CCN(Br)CC1; CN1[CH]CN(Br)CC1 + [H]; 383.2
- acetoxy: CC(=O)ON1CCN(C)CC1; CC(=O)ON1C[CH]N(C)CC1 + [H]; 386.4
- H: CN1CCNCC1; CN1[CH]CNCC1 + [H]; 387.6
- acetyl: CC(=O)N1CCN(C)CC1; CC(=O)N1C[CH]N(C)CC1 + [H]; 387.9
- carbamoyl: CN1CCN(C(N)=O)CC1; CN1[CH]CN(C(N)=O)CC1 + [H]; 388.5
- acetamido: CC(=O)NN1CCN(C)CC1; CC(=O)NN1C[CH]N(C)CC1 + [H]; 389.2
- benzyl: CN1CCN(Cc2ccccc2)CC1; CN1[CH]CN(Cc2ccccc2)CC1 + [H]; 389.4
- methoxy: CON1CCN(C)CC1; CON1C[CH]N(C)CC1 + [H]; 389.4
- hydroxymethyl: CN1CCN(CO)CC1; CN1[CH]CN(CO)CC1 + [H]; 389.4
- formyl: CN1CCN(C=O)CC1; CN1[CH]CN(C=O)CC1 + [H]; 389.5
- methylthio: CSN1CCN(C)CC1; CSN1C[CH]N(C)CC1 + [H]; 389.7
- methyl: CN1CCN(C)CC1; CN1[CH]CN(C)CC1 + [H]; 390.0
- cyclopropyl: CN1CCN(C2CC2)CC1; CN1[CH]CN(C2CC2)CC1 + [H]; 390.0
- tert-butyl: CN1CCN(C(C)(C)C)CC1; CN1[CH]CN(C(C)(C)C)CC1 + [H]; 390.0
- nitro: CN1CCN([N+](=O)[O-])CC1; CN1[CH]CN([N+](=O)[O-])CC1 + [H]; 390.2
- ethynyl: C#CN1CCN(C)CC1; C#CN1C[CH]N(C)CC1 + [H]; 390.4
- amino: CN1CCN(N)CC1; CN1[CH]CN(N)CC1 + [H]; 390.4
- trifluoromethyl: CN1CCN(C(F)(F)F)CC1; CN1[CH]CN(C(F)(F)F)CC1 + [H]; 391.0
- methylsulfonyl: CN1CCN(S(C)(=O)=O)CC1; CN1[CH]CN(S(C)(=O)=O)CC1 + [H]; 391.9